Deprotonation enthalpies (computed, isolated molecules, 298.15 K, ±0.02 eV)

**CC(C)c1c[nH]c2cc(C=O)ccc12**

ion formed: atom; deprotonation enthalpy (eV)
CC(C)c1c[n-]c2cc(C=O)ccc12: N; 14.705

**C#CCC=CCC#N**

C#CCC=C[CH-]C#N: C; 15.345
[C-]#CCC=CCC#N: C; 16.168

**C#Cc1ccc2ccc(F)nc2c1**

[C-]#Cc1ccc2ccc(F)nc2c1: C; 15.797